Relaxed molecules, calculated positions (Å). Atoms in no particular order

atom	x (Å)	y (Å)	z (Å)
H1	-1.078	1.488	3.021
H2	0.959	2.904	2.611
N3	-2.064	-3.577	-4.465
C4	-0.575	-0.501	-1.053
H5	-0.839	-0.811	2.391
H6	-1.795	-0.518	-2.822
C7	0.233	-1.244	-0.191
H8	-0.738	0.550	-0.856
H9	-1.564	4.069	1.625
C10	1.688	1.791	0.945
H11	2.657	0.213	-0.028
H12	0.007	-4.255	-1.757
C13	-0.958	-2.453	-2.408
C14	-0.153	-3.206	-1.555
H15	1.456	-1.361	1.521
C16	0.560	2.309	1.780
C17	-1.169	-1.094	-2.156
C18	0.876	-0.581	1.014
C19	-1.570	-3.074	-3.546
C20	-0.300	1.210	2.318
H21	2.424	2.510	0.605
H22	-1.086	2.822	-0.378
H23	0.362	4.626	0.290
C24	0.436	-2.596	-0.455
C25	-0.167	-0.072	1.971
C26	1.822	0.511	0.593
Si27	-0.488	3.521	0.776
H28	1.061	-3.182	0.208

Bonds of each atom but hydrogen, with their lengths:
N3: C19 1.158
C4: C7 1.396, H8 1.082, C17 1.386
C7: C4 1.396, C18 1.518, C24 1.392
C10: C16 1.496, H21 1.084, C26 1.334
C13: C14 1.394, C17 1.398, C19 1.434
C14: H12 1.080, C13 1.394, C24 1.389
C16: H2 1.097, C10 1.496, C20 1.496, Si27 1.891
C17: C4 1.386, H6 1.080, C13 1.398
C18: C7 1.518, H15 1.096, C25 1.504, C26 1.505
C19: N3 1.158, C13 1.434
C20: H1 1.085, C16 1.496, C25 1.335
C24: C7 1.392, C14 1.389, H28 1.083
C25: H5 1.084, C18 1.504, C20 1.335
C26: C10 1.334, H11 1.082, C18 1.505
Si27: H9 1.476, C16 1.891, H22 1.476, H23 1.476

Double bonds: C10=C26, C20=C25
Triple bond: N3#C19
Aromatic bonds: C4:C7, C4:C17, C7:C24, C13:C14, C13:C17, C14:C24

SMILES: N#Cc1ccc([C@@H]2C=C[C@H]([SiH3])C=C2)cc1

Atoms in the order of the SMILES: N3, C19, C13, C14, C24, C7, C18, C25, C20, C16, Si27, C10, C26, C4, C17

---

atom	x (Å)	y (Å)	z (Å)
N1	-0.185	-0.183	0.390
H2	0.783	-0.449	-3.821
H3	-0.535	0.163	3.728
C4	1.102	-0.918	2.821
C5	-0.598	0.501	-0.780
N6	2.071	-1.553	2.768
C7	-0.246	-0.286	-2.002
C8	-0.089	-0.142	2.798
F9	-0.015	1.766	-0.847
H10	0.724	-0.621	0.357
H11	-1.673	0.678	-0.714
H12	0.986	1.152	-2.910
H13	-1.547	0.798	1.604
C14	0.553	0.165	-2.963
C15	-0.646	0.200	1.621
H16	-0.686	-1.273	-2.051

Bonds of each atom but hydrogen, with their lengths:
N1: C5 1.417, H10 1.010, C15 1.369
C4: N6 1.160, C8 1.422
C5: N1 1.417, C7 1.496, F9 1.394, H11 1.091
N6: C4 1.160
C7: C5 1.496, C14 1.329, H16 1.082
C8: H3 1.076, C4 1.422, C15 1.346
F9: C5 1.394
C14: H2 1.080, C7 1.329, H12 1.079
C15: N1 1.369, C8 1.346, H13 1.082

Double bonds: C7=C14, C8=C15
Triple bond: C4#N6

SMILES: C=C[C@H](F)N/C=C\C#N

Atoms in the order of the SMILES: C14, C7, C5, F9, N1, C15, C8, C4, N6

---

atom	x (Å)	y (Å)	z (Å)
O1	-1.400	0.569	-1.024
H2	-0.185	1.099	-2.610
C3	-0.152	0.522	-1.679
H4	0.625	0.958	-1.041
H5	-1.007	-0.878	1.410
O6	-0.376	-2.887	-0.679
C7	0.105	-1.784	-0.725
H8	-0.567	-1.349	-2.672
C9	0.733	-0.237	2.591
H10	-2.701	1.835	-0.136
N11	2.081	-0.227	2.558
H12	2.559	-0.646	1.781
O13	0.049	0.201	3.496
H14	1.151	-1.017	-2.400
N15	0.777	-1.218	0.388
H16	2.587	0.116	3.352
C17	-1.730	1.880	-0.621
C18	0.150	-0.931	-1.970
H19	-1.785	2.553	-1.481
C20	0.080	-0.830	1.375
H21	-0.992	2.270	0.087

Bonds of each atom but hydrogen, with their lengths:
O1: C3 1.410, C17 1.411
C3: O1 1.410, H2 1.096, H4 1.096, C18 1.512
O6: C7 1.204
C7: O6 1.204, N15 1.418, C18 1.510
C9: N11 1.348, O13 1.216, C20 1.502
N11: C9 1.348, H12 1.004, H16 1.002
O13: C9 1.216
N15: C7 1.418, C20 1.269
C17: O1 1.411, H10 1.086, H19 1.093, H21 1.095
C18: C3 1.512, C7 1.510, H8 1.087, H14 1.093
C20: H5 1.089, C9 1.502, N15 1.269

Double bonds: O6=C7, C9=O13, N15=C20

SMILES: COCCC(=O)/N=C/C(N)=O

Atoms in the order of the SMILES: C17, O1, C3, C18, C7, O6, N15, C20, C9, N11, O13

---

atom	x (Å)	y (Å)	z (Å)
N1	-0.625	1.616	0.321
H2	0.837	-1.339	0.089
H3	-0.894	-1.035	-4.464
H4	0.132	0.408	-4.260
O5	-0.530	-1.568	-1.977
C6	0.678	0.279	4.088
C7	0.428	-0.400	0.402
C8	-0.743	-0.125	-3.896
O9	-0.398	0.679	-1.727
H10	-1.600	0.536	-4.000
C11	0.825	-0.378	2.935
O12	-0.257	1.319	1.626
H13	0.193	1.243	4.126
H14	1.043	-0.142	5.012
H15	1.312	-1.343	2.903
C16	-0.213	0.594	-0.380
C17	0.364	0.123	1.656
C18	-0.551	-0.471	-2.454

Bonds of each atom but hydrogen, with their lengths:
N1: O12 1.388, C16 1.306
O5: C18 1.196
C6: C11 1.335, H13 1.080, H14 1.079
C7: H2 1.071, C16 1.418, C17 1.360
C8: H3 1.083, H4 1.087, H10 1.087, C18 1.495
O9: C16 1.362, C18 1.369
C11: C6 1.335, H15 1.081, C17 1.449
O12: N1 1.388, C17 1.348
C16: N1 1.306, C7 1.418, O9 1.362
C17: C7 1.360, C11 1.449, O12 1.348
C18: O5 1.196, C8 1.495, O9 1.369

Double bonds: O5=C18, C6=C11
Aromatic bonds: N1:O12, N1:C16, C7:C16, C7:C17, O12:C17

SMILES: C=Cc1cc(OC(C)=O)no1

Atoms in the order of the SMILES: C6, C11, C17, C7, C16, O9, C18, C8, O5, N1, O12